Calculated reaction enthalpies from bond strengths (isolated molecules, 298.15 K, bond dissociation enthalpies in kcal/mol, ±0.5 kcal/mol)

C=CCC1=CCC1 + Br → BrC1=CCC1 + C=CC; broken C-C in C=CCC1=CCC1 89.0, Br-H in Br 87.2; formed C-Br in BrC1=CCC1 83.9, C-H in C=CC 87.4; ΔH 176.2 - 171.3 = 4.9 kcal/mol